A relaxed molecule: calculated positions (Å); atoms in the order of the SMILES, hydrogens last

atom,x (Å),y (Å),z (Å)
C1,-0.92,0.12,-3.82
C2,-0.51,0.03,-2.43
C3,-0.19,-0.04,-1.26
C4,0.22,-0.13,0.09
C5,-0.45,0.43,1.12
C6,-0.02,0.33,2.53
C7,1.23,-0.44,2.87
O8,-0.69,0.87,3.39
H9,-0.28,0.82,-4.36
H10,-0.84,-0.85,-4.31
H11,-1.94,0.46,-3.91
H12,1.13,-0.70,0.29
H13,-1.35,1.00,0.94
H14,2.09,-0.02,2.36
H15,1.14,-1.48,2.56
H16,1.38,-0.40,3.94

Bonds of each atom but hydrogen, with their lengths:
C1: C2 1.45, H9 1.09, H10 1.09, H11 1.08
C2: C1 1.45, C3 1.21
C3: C2 1.21, C4 1.41
C4: C3 1.41, C5 1.35, H12 1.09
C5: C4 1.35, C6 1.48, H13 1.08
C6: C5 1.48, C7 1.51, O8 1.22
C7: C6 1.51, H14 1.08, H15 1.09, H16 1.08
O8: C6 1.22

Double bonds: C4=C5, C6=O8
Triple bond: C2#C3

SMILES: CC#C/C=C/C(C)=O